Reaction thermochemistry (calculated, isolated molecules, 298.15 K, ±0.6 kcal/mol)

reaction: heat of reaction (kcal/mol), Gibbs energy of reaction (kcal/mol)
- CC(=O)CCC(=O)Cc1ccc(F)cc1 + O (water) ⇌ CC(=O)CCC(O)(O)Cc1ccc(F)cc1: -7.1, 5.3
- CC(=O)CCC(C)=O + O (water) ⇌ CC(=O)CCC(C)(O)O: -5.7, 6.5
- CC(=O)CCN + ClCl (chlorine) ⇌ CC(=O)C(Cl)CN + Cl (hydrogen chloride): -28.3, -27.6
- CC(=O)COC(F)(F)F + ClCl (chlorine) ⇌ O=C(CCl)COC(F)(F)F + Cl (hydrogen chloride): -23.4, -22.5